## Computed conformers (isolated molecules, atoms numbered as in the SMILES, hydrogens last, from a machine-learned potential, ±0.004 eV)

### N#Cc1ccc(-c2ccc(-c3cccs3)s2)cc1

{"conformer": "1", "shape": "C5-C6-C7-C8 -156°; C9-C10-C11-C12 166°", "energy_above_the_lowest_ev": 0.000}
{"conformer": "2", "shape": "C5-C6-C7-C8 -25°; C9-C10-C11-C12 27°", "energy_above_the_lowest_ev": 0.020}

### CC(=O)Oc1ccc2cc(F)oc2c1

{"conformer": "1", "shape": "C1-C2-O4-C5 180°; C2-O4-C5-C6 -74°", "energy_above_the_lowest_ev": 0.000}
{"conformer": "2", "shape": "C1-C2-O4-C5 -1°; C2-O4-C5-C6 -92°", "energy_above_the_lowest_ev": 0.166}